## Heats of reaction, calculated (gas phase, 298.15 K, ±0.5 to 1.2 kcal/mol)

reaction: type | reaction enthalpy (kcal/mol)
- C=C(C)CC(=O)CC(O)c1ccccc1 + chlorine, ClCl = C=C(CCl)CC(=O)CC(O)c1ccccc1 + hydrogen chloride, Cl: chlorination of a saturated carbon | -27.3
- CS(=O)c1ccc(C(F)F)o1 + chlorine, ClCl = CS(=O)c1ccc(C(F)(F)Cl)o1 + hydrogen chloride, Cl: chlorination of a saturated carbon | -28.4
- CCC(N)Cc1nnc(OC(C#N)(COC)NC(C)=O)cc1Br + chlorine, ClCl = COCC(C#N)(NC(C)=O)Oc1cc(Br)c(CC(N)C(C)Cl)nn1 + hydrogen chloride, Cl: chlorination of a saturated carbon | -29.6
- CC(C)(S)CBr + ammonia, N = CC(C)(S)CN + hydrogen bromide, Br: exchange of bromine for amino | 5.1